Distorted molecules: calculated positions (nm) and forces (kJ/mol/nm, ±9); atoms in the order of the SMILES, hydrogens last

## CN(/C=C/CC(=O)O)C[Si](C)(C)C

Energy above the relaxed shape: 1105.4 kJ/mol

C1: at (-0.2692, 0.0704, -0.0965); force (-2872, 6901, 1803)
N2: at (-0.1345, 0.0441, -0.0781); force (-3304, -472, 3068)
C3: at (-0.0430, 0.0741, -0.1644); force (215, 5276, -3061)
C4: at (0.0646, 0.0110, -0.1980); force (2969, 1965, -2155)
C5: at (0.1799, 0.0725, -0.2819); force (-306, 475, 4647)
C6: at (0.3164, 0.1240, -0.1828); force (-8774, -13496, -7108)
O7: at (0.3291, 0.2283, -0.1691); force (3416, 17263, 3435)
O8: at (0.3807, 0.0221, -0.1496); force (-19081, -8805, -13408)
C9: at (-0.1249, -0.0675, 0.0012); force (-1398, -3057, 4900)
Si10: at (-0.0394, -0.0653, 0.1802); force (3335, -3221, -5850)
C11: at (-0.0178, -0.2431, 0.2250); force (-5191, 4356, 5617)
C12: at (-0.1340, 0.0274, 0.2771); force (-7900, 4035, 5110)
C13: at (0.1254, 0.0164, 0.1634); force (104, -6422, -4384)
H14: at (-0.3508, 0.0581, -0.0014); force (2835, 483, -2188)
H15: at (-0.3164, 0.0279, -0.1756); force (-1076, -1732, -2409)
H16: at (-0.2736, 0.2042, -0.1359); force (-202, -3490, 1201)
H17: at (-0.0537, 0.1815, -0.2076); force (-228, -1743, 481)
H18: at (0.0851, -0.0718, -0.1467); force (970, -3496, 1530)
H19: at (0.2106, 0.0010, -0.3441); force (1666, -3011, -2161)
H20: at (0.1415, 0.1446, -0.3472); force (-298, 1866, -349)
H21: at (0.4398, 0.0355, -0.1087); force (22151, 4999, 15327)
H22: at (-0.0945, -0.1496, -0.0493); force (2259, -2545, -1941)
H23: at (-0.2272, -0.1336, 0.0264); force (1439, 2440, -429)
H24: at (-0.1200, -0.2874, 0.2435); force (1259, 122, 17)
H25: at (0.0381, -0.2960, 0.1725); force (4350, -4491, -5135)
H26: at (0.0412, -0.2343, 0.3182); force (-649, -264, 232)
H27: at (-0.1153, 0.0502, 0.3852); force (477, -232, -939)
H28: at (-0.1611, 0.1328, 0.2301); force (447, -2133, 735)
H29: at (-0.2492, -0.0329, 0.2969); force (2948, 1682, -915)
H30: at (0.1968, -0.0525, 0.0801); force (-1678, 1315, 2683)
H31: at (0.1712, 0.0312, 0.2484); force (2639, 961, 4038)
H32: at (0.1170, 0.0917, 0.1014); force (-520, 4471, -2394)

## C=COCC(=C)c1ccc(C(F)(F)F)cc1

Energy above the relaxed shape: 37.6 kJ/mol

C1: at (-0.1075, -0.3441, -0.2571); force (8, 13, 15)
C2: at (-0.0438, -0.3234, -0.1417); force (-6, 8, 6)
O3: at (-0.0651, -0.2241, -0.0521); force (4, -17, -2)
C4: at (-0.1660, -0.1307, -0.0869); force (-22, -7, -18)
C5: at (-0.1696, -0.0230, 0.0172); force (-2, -24, -57)
C6: at (-0.2854, 0.0075, 0.0768); force (23, 0, -4)
C7: at (-0.0441, 0.0500, 0.0454); force (-324, -206, -110)
C8: at (0.0557, 0.0619, -0.0518); force (23, -5, -26)
C9: at (0.1714, 0.1339, -0.0267); force (266, -10, -400)
C10: at (0.1898, 0.1945, 0.0972); force (1072, -246, -2130)
C11: at (0.3171, 0.2690, 0.1236); force (-60, 52, 213)
F12: at (0.3085, 0.3469, 0.2318); force (-3, -6, -21)
F13: at (0.4202, 0.1856, 0.1436); force (-38, -8, -24)
F14: at (0.3509, 0.3475, 0.0205); force (-54, -58, 15)
C15: at (0.0916, 0.1772, 0.1862); force (922, 2806, 5947)
C16: at (-0.0226, 0.1096, 0.1700); force (-1611, -1330, -1214)
H17: at (-0.1874, -0.2815, -0.2933); force (1, -8, 0)
H18: at (-0.0775, -0.4283, -0.3173); force (-5, -8, -8)
H19: at (0.0355, -0.3882, -0.1074); force (0, 1, -3)
H20: at (-0.1437, -0.0887, -0.1856); force (-4, 5, 1)
H21: at (-0.2630, -0.1807, -0.0930); force (8, -1, 2)
H22: at (-0.2939, 0.0900, 0.1460); force (-1, 11, 11)
H23: at (-0.3751, -0.0488, 0.0554); force (-8, -7, -1)
H24: at (0.0434, 0.0149, -0.1483); force (-3, 4, 14)
H25: at (0.2471, 0.1434, -0.1032); force (-23, -34, -44)
H26: at (0.1081, 0.2273, 0.2927); force (-328, -1032, -2210)
H27: at (-0.0962, 0.0978, 0.2483); force (162, 106, 48)